Calculated geometry (gas phase, Å, at the energy minimum):

22
C8H10N2O2
C -1.4481 1.0257 1.9568
H -2.8040 -0.6801 0.2631
H -2.0118 0.8204 2.8661
C 1.2405 0.5811 -2.2103
H 1.6787 -0.8924 0.8063
N -0.7803 0.6481 -0.9098
C -0.1565 0.0080 0.0874
H -1.8228 -2.1218 0.5423
C -2.1549 -1.1807 0.9799
O 3.7884 -1.0413 -0.3496
H -0.3224 -0.7998 2.0300
N 3.2754 -0.4614 -1.2938
C -0.0942 0.9199 -2.0198
H -0.6360 1.4369 -2.8005
O 3.8422 -0.1745 -2.3364
H 1.7715 0.8140 -3.1185
C -0.9715 -0.2789 1.3229
H -2.0930 1.5603 1.2611
C 1.8596 -0.0756 -1.1652
C 1.1813 -0.3774 -0.0003
H -2.7325 -1.4035 1.8763
H -0.6094 1.6731 2.2121

Structure: CC(C)c1cc([N+](=O)[O-])ccn1